Calculated conformers (isolated molecules, atoms numbered as in the SMILES, hydrogens last, ±0.1 kcal/mol)

**COC(=O)/C=C/C=C\C=C/C1CCC1**

conformer	shape	relative energy (kcal/mol)
1	C1-O2-C3-O4 0°; O2-C3-C5-C6 -179°; C5-C6-C7-C8 -179°; C7-C8-C9-C10 179°; C9-C10-C11-C12 130°	0.00
2	C1-O2-C3-O4 0°; O2-C3-C5-C6 -1°; C5-C6-C7-C8 180°; C7-C8-C9-C10 180°; C9-C10-C11-C12 -126°	0.67
3	C1-O2-C3-O4 0°; O2-C3-C5-C6 180°; C5-C6-C7-C8 -180°; C7-C8-C9-C10 180°; C9-C10-C11-C12 -81°	1.79
4	C1-O2-C3-O4 0°; O2-C3-C5-C6 0°; C5-C6-C7-C8 -175°; C7-C8-C9-C10 52°; C9-C10-C11-C12 131°	2.01
5	C1-O2-C3-O4 0°; O2-C3-C5-C6 -178°; C5-C6-C7-C8 -179°; C7-C8-C9-C10 178°; C9-C10-C11-C12 -54°	2.88

**COC(=O)/C=C/C=C\C=C\C1CCC1**

conformer	shape	relative energy (kcal/mol)
1	C1-O2-C3-O4 0°; O2-C3-C5-C6 -2°; C5-C6-C7-C8 179°; C7-C8-C9-C10 -179°; C9-C10-C11-C12 127°	0.00
2	C1-O2-C3-O4 0°; O2-C3-C5-C6 3°; C5-C6-C7-C8 -179°; C7-C8-C9-C10 180°; C9-C10-C11-C12 131°	1.03
3	C1-O2-C3-O4 0°; O2-C3-C5-C6 -1°; C5-C6-C7-C8 180°; C7-C8-C9-C10 -180°; C9-C10-C11-C12 7°	1.46
4	C1-O2-C3-O4 0°; O2-C3-C5-C6 178°; C5-C6-C7-C8 179°; C7-C8-C9-C10 -179°; C9-C10-C11-C12 -65°	1.57
5	C1-O2-C3-O4 0°; O2-C3-C5-C6 180°; C5-C6-C7-C8 170°; C7-C8-C9-C10 -39°; C9-C10-C11-C12 -126°	2.26

**COC(=O)/C=C/C=C\C=C/CC#N**

conformer	shape	relative energy (kcal/mol)
1	C1-O2-C3-O4 0°; O2-C3-C5-C6 179°; C5-C6-C7-C8 180°; C7-C8-C9-C10 178°; C9-C10-C11-C12 117°	0.00
2	C1-O2-C3-O4 0°; O2-C3-C5-C6 0°; C5-C6-C7-C8 -180°; C7-C8-C9-C10 -179°; C9-C10-C11-C12 -118°	0.73
3	C1-O2-C3-O4 0°; O2-C3-C5-C6 -176°; C5-C6-C7-C8 173°; C7-C8-C9-C10 -52°; C9-C10-C11-C12 -133°	1.08
4	C1-O2-C3-O4 4°; O2-C3-C5-C6 6°; C5-C6-C7-C8 -172°; C7-C8-C9-C10 55°; C9-C10-C11-C12 -122°	1.48
5	C1-O2-C3-O4 1°; O2-C3-C5-C6 5°; C5-C6-C7-C8 173°; C7-C8-C9-C10 -52°; C9-C10-C11-C12 -135°	1.96

**COC(=O)/C=C/C=C\C=C\CC#N**

conformer	shape	relative energy (kcal/mol)
1	C1-O2-C3-O4 0°; O2-C3-C5-C6 -180°; C5-C6-C7-C8 180°; C7-C8-C9-C10 -180°; C9-C10-C11-C12 0°	0.00
2	C1-O2-C3-O4 0°; O2-C3-C5-C6 0°; C5-C6-C7-C8 -180°; C7-C8-C9-C10 -180°; C9-C10-C11-C12 0°	0.16
3	C1-O2-C3-O4 0°; O2-C3-C5-C6 179°; C5-C6-C7-C8 179°; C7-C8-C9-C10 -180°; C9-C10-C11-C12 -124°	0.31
4	C1-O2-C3-O4 0°; O2-C3-C5-C6 0°; C5-C6-C7-C8 -180°; C7-C8-C9-C10 180°; C9-C10-C11-C12 123°	1.14
5	C1-O2-C3-O4 -1°; O2-C3-C5-C6 -2°; C5-C6-C7-C8 -173°; C7-C8-C9-C10 43°; C9-C10-C11-C12 0°	3.25

**COC(=O)/C=C/C=C/C=C/CCO**

conformer	shape	relative energy (kcal/mol)
1	C1-O2-C3-O4 0°; O2-C3-C5-C6 0°; C5-C6-C7-C8 180°; C7-C8-C9-C10 -180°; C9-C10-C11-C12 106°	0.00
2	C1-O2-C3-O4 0°; O2-C3-C5-C6 -180°; C5-C6-C7-C8 -180°; C7-C8-C9-C10 180°; C9-C10-C11-C12 13°	0.69
3	C1-O2-C3-O4 0°; O2-C3-C5-C6 180°; C5-C6-C7-C8 -180°; C7-C8-C9-C10 179°; C9-C10-C11-C12 -126°	0.69
4	C1-O2-C3-O4 0°; O2-C3-C5-C6 0°; C5-C6-C7-C8 -180°; C7-C8-C9-C10 -180°; C9-C10-C11-C12 -121°	0.90
5	C1-O2-C3-O4 0°; O2-C3-C5-C6 0°; C5-C6-C7-C8 180°; C7-C8-C9-C10 180°; C9-C10-C11-C12 117°	1.57

**COC(=O)/C=C/C=C/C=C\CCO**

conformer	shape	relative energy (kcal/mol)
1	C1-O2-C3-O4 0°; O2-C3-C5-C6 179°; C5-C6-C7-C8 180°; C7-C8-C9-C10 -180°; C9-C10-C11-C12 118°	0.00
2	C1-O2-C3-O4 0°; O2-C3-C5-C6 -180°; C5-C6-C7-C8 -180°; C7-C8-C9-C10 180°; C9-C10-C11-C12 -105°	0.08
3	C1-O2-C3-O4 0°; O2-C3-C5-C6 -179°; C5-C6-C7-C8 -179°; C7-C8-C9-C10 -179°; C9-C10-C11-C12 -98°	0.11
4	C1-O2-C3-O4 0°; O2-C3-C5-C6 0°; C5-C6-C7-C8 180°; C7-C8-C9-C10 179°; C9-C10-C11-C12 -119°	0.68